Geometry, calculated (gas phase, Å, at the energy minimum):

C1CC[C@H]2[C@H](C1)CC[C@H]1CCCOCC[C@@H]12, C15H26O:

Rotational constants (GHz): 0.904, 0.376, 0.293

42
C1CC[C@H]2[C@H](C1)CC[C@H]1CCCOCC[C@@H]12
C -0.1686 1.1338 -0.1009
H 2.2146 -1.1592 -0.5360
C 0.2057 -1.0647 -1.3043
C -1.0362 -3.4972 0.8733
C -2.1625 -1.4526 1.4161
H -1.0778 3.7449 0.2624
C -0.0423 -2.5806 -1.3638
C 1.3200 1.4659 -0.2591
C -0.4992 3.3362 1.0966
H -1.7678 1.6081 1.2896
C 1.5350 2.9747 -0.3250
H 1.0134 -3.0107 0.4976
C 1.9243 0.7599 -1.4640
H 1.4662 1.1594 -2.3758
H 1.1013 4.7615 0.8116
H -3.1548 -1.9181 1.3989
H 2.6008 3.1898 -0.4332
H 1.5346 3.3667 1.7853
H 0.1328 -0.7664 0.8028
H -0.8823 3.8030 2.0056
H -0.1856 1.4181 2.0244
C -0.7075 1.8265 1.1515
H -2.1913 -1.4142 -0.7291
C 0.1601 -3.3834 -0.0737
H -0.6969 1.5447 -0.9748
O -1.1866 -2.4129 1.7736
C -0.4019 -0.3817 -0.0730
H -2.5279 0.1182 0.0186
C 1.6936 -0.7427 -1.4050
H -1.0499 -2.7837 -1.7345
H 1.0425 3.3591 -1.2252
C 0.9719 3.6818 0.9014
H -1.9596 -3.6479 0.3015
C -1.8830 -0.7605 0.0870
H 0.4109 -4.4080 -0.3601
H 1.8285 1.0902 0.6405
H -2.1434 -0.7264 2.2282
H -0.8916 -4.3780 1.5002
H 2.9921 0.9836 -1.5239
H 0.6308 -2.9804 -2.1261
H -0.2778 -0.6305 -2.1901
H 2.1155 -1.2261 -2.2892

C1CC[C@H]2[C@@H](C1)CC[C@H]1CCCOCC[C@H]12, C15H26O:

Rotational constants (GHz): 1.067, 0.334, 0.318

42
C1CC[C@H]2[C@@H](C1)CC[C@H]1CCCOCC[C@H]12
H 0.0408 -2.9045 -0.8749
H 1.1701 2.0157 0.3467
H 3.5868 2.1911 -0.0768
H 3.7170 0.4328 -0.2153
C -1.4647 -2.4086 2.0455
H -1.1730 -1.3607 -2.3140
H -0.6594 1.4121 1.8200
C 0.9842 -0.1360 0.0868
H 0.9428 1.2556 -3.6189
H -1.6126 -0.1235 3.4925
C -0.2086 1.2686 -1.8083
H 2.6400 2.9176 -3.0157
C -2.6188 -1.4171 2.1104
C -0.7566 -2.3066 -0.4264
H 0.2441 2.8180 -3.2304
C -0.3848 -1.9974 1.0432
C -2.0930 -0.0447 2.5120
H 0.5001 -2.5978 1.2722
H 0.9569 -0.4991 -2.0180
C -0.9643 -1.0666 -1.2827
C 1.7871 1.1192 0.4257
H -1.1562 1.1234 -2.3336
C 3.0574 1.2830 -0.3909
H -1.0150 -2.4688 3.0418
C 0.2447 -0.1115 -1.2868
H 0.6593 -0.5244 2.1600
H -1.8545 -0.5365 -0.9411
H -1.6553 -2.9270 -0.4586
H -1.6193 0.6783 0.5604
H -1.8235 -3.4110 1.8017
H -3.3698 -1.7625 2.8227
H -0.4350 1.9468 -0.9820
C 0.0552 -0.5334 1.2439
H 1.7162 -0.9508 0.0180
C 2.0710 2.4068 -2.2356
H -2.9110 0.6700 2.6157
C 0.7403 1.9455 -2.7957
H -3.1131 -1.3500 1.1357
O 2.8481 1.3074 -1.7886
H 2.0950 1.0611 1.4747
C -1.0866 0.4634 1.4859
H 1.9180 3.1220 -1.4213

C1CC[C@H]2[C@H](C1)CC[C@H]1CCCS[C@@H]12, C13H22S:

Rotational constants (GHz): 1.111, 0.443, 0.336

36
C1CC[C@H]2[C@H](C1)CC[C@H]1CCCS[C@@H]12
S -0.4700 -2.3156 -1.0124
H -3.3588 1.7020 -2.0582
H -0.8277 -1.0014 0.9797
H -0.7317 1.6068 1.1024
C -0.1467 -0.9132 0.1251
C 1.5612 -2.1684 1.5350
C -2.2976 1.6919 -1.8054
C -1.9548 0.4155 -1.0461
H 1.9402 -1.0113 -0.2481
C -1.9303 2.9288 -0.9952
H 1.9630 1.6034 -0.3091
C 1.3431 1.5795 0.5935
C 1.6423 0.3242 1.3955
H 1.0587 0.3475 2.3219
C -0.4842 0.3761 -0.6315
C 0.8636 -3.4592 1.0973
H 1.5930 2.4706 1.1740
C -0.4626 2.8876 -0.5888
H 2.6412 -2.3275 1.5739
H 0.3461 -4.4973 -0.7349
C 0.7329 -3.5321 -0.4127
H -2.1976 -0.4569 -1.6547
H -2.5711 0.3521 -0.1421
H 1.4208 -4.3223 1.4656
C 1.2929 -0.9541 0.6349
H -2.1421 3.8354 -1.5640
H -2.5503 2.9664 -0.0942
H -1.7461 1.7043 -2.7503
H 0.1637 2.9263 -1.4869
H 1.2497 -1.9222 2.5532
H 1.6985 -3.3776 -0.8957
H -0.2056 3.7626 0.0130
H 0.1319 0.3893 -1.5409
C -0.1228 1.6191 0.1873
H 2.6940 0.2866 1.6894
H -0.1366 -3.5167 1.5295

C1CC[C@H]2[C@@H](C1)CC[C@H]1CCCS[C@@H]12, C13H22S:

Rotational constants (GHz): 0.976, 0.507, 0.394

36
C1CC[C@H]2[C@@H](C1)CC[C@H]1CCCS[C@@H]12
C 1.1922 1.7552 1.0537
C 0.2200 0.9631 -2.6111
C -2.2188 0.3419 -2.6950
H 1.7906 -2.7261 2.3455
H 0.9312 -1.6704 3.4540
H -0.8780 0.3791 -4.3754
C 1.0797 -1.8998 2.3944
H -0.6750 -3.1581 2.3263
H -1.3930 0.9244 1.2726
C -0.0081 1.1728 -1.1069
C 1.3113 1.5852 -0.4538
C -1.2444 -1.1484 1.7991
H -0.6085 -0.9367 -3.2466
H 0.0150 -0.9294 -0.6755
H -0.7283 1.9871 -0.9626
H 0.4583 0.7189 2.7737
H -2.9997 -0.1587 -3.2649
H -2.1944 -1.4487 1.3543
H -1.4561 -0.8839 2.8397
C -0.6008 -0.0612 -0.4260
C -0.2558 -2.3104 1.7822
H 1.6593 2.5124 -0.9152
H 2.5802 -0.3563 2.1742
H 0.2877 1.9464 -3.0820
H -0.0980 -2.6502 0.7548
H -2.4622 1.4041 -2.6504
H 1.1936 0.4871 -2.7532
H 0.5117 2.5844 1.2684
H 1.9034 -0.9317 0.6645
C 0.6545 0.4922 1.7192
C -0.6945 0.0986 1.0993
C -0.8508 0.1253 -3.3143
C 1.6494 -0.6696 1.6948
H 2.0662 0.8276 -0.6823
S -2.3001 -0.3866 -1.0363
H 2.1621 2.0205 1.4807

C1CC[C@H]2[C@H](C1)CC[C@@H]1CCN[C@@]12CC1CC[C@@H]2NCN[C@H]2CC1, C21H37N3:

Rotational constants (GHz): 0.544, 0.117, 0.113

61
C1CC[C@H]2[C@H](C1)CC[C@@H]1CCN[C@@]12CC1CC[C@@H]2NCN[C@H]2CC1
C 0.5081 1.0176 1.3562
C 0.2468 -0.8915 -0.3971
H -2.9066 -1.0244 -3.7964
H 0.5356 0.7641 -2.9451
H -1.2323 2.6060 -1.2639
C 3.6593 -1.9314 2.3240
C -1.3319 -0.9935 -2.3291
H -0.0386 1.5894 0.6054
C 0.1148 1.0980 -1.9903
C 1.2318 -1.3216 1.9105
C -3.7118 2.8244 -4.2971
N -2.6536 3.3470 -3.4392
H -3.0461 3.5601 -2.5265
H 2.6415 -1.9676 4.2150
H 2.0624 2.4654 1.6786
H 3.9354 0.8155 1.9650
H 3.9980 -2.6607 1.5837
H -0.5728 -1.6540 -2.7593
H 2.3230 1.4429 0.2821
H 2.1756 -4.5038 2.6319
C -2.7476 0.9992 -3.1189
H 1.2687 -0.8976 -0.7866
H 1.0175 -1.0770 2.9585
C -0.6488 -0.0563 -1.3229
C -1.2273 0.1460 2.8478
H -1.0084 -0.4790 3.7200
C 2.9928 -2.6844 3.4692
H -1.4275 0.3758 -0.6898
H 3.7142 -3.3249 3.9770
C 1.0960 -2.8349 1.7759
C -2.1205 -0.3414 -3.4739
H 2.8729 -0.9578 0.5793
C 1.8156 -3.5237 2.9496
C -0.7376 2.3483 -2.2079
H -3.0948 0.9773 -2.0771
C -1.7832 2.1806 -3.2860
H -4.7376 1.1790 -3.5921
C 2.6942 -0.9277 1.6595
H 0.9674 1.3731 -1.3691
H -1.4151 -1.5583 1.6865
H -3.4054 2.9629 -5.3339
H 0.0503 -3.1495 1.7462
C -0.1775 1.2630 2.7130
H -1.4815 -0.1889 -4.3474
H -0.6281 2.2533 2.7454
C 1.9764 1.4368 1.3197
N -3.8483 1.3742 -4.0269
H 1.1092 -3.6986 3.7629
H -1.2760 2.0407 -4.2487
C 2.8968 0.5113 2.1116
H 2.6958 0.5850 3.1856
H -2.0025 -1.6384 -1.7546
H -0.0898 -1.9324 -0.4281
H 0.5441 1.2122 3.5282
N -1.1368 -0.5908 1.5821
H -4.6475 3.3580 -4.1402
H -0.1047 3.1956 -2.4766
C 0.2402 -0.4755 1.0796
H 1.5397 -3.1483 0.8276
H -2.2357 0.5391 2.9737
H 4.5518 -1.4082 2.6730

C1CC[C@H]2[C@H](C1)CC[C@H]1CCNCC[C@H]12, C14H25N:

Rotational constants (GHz): 1.144, 0.400, 0.329

40
C1CC[C@H]2[C@H](C1)CC[C@H]1CCNCC[C@H]12
H -4.2615 1.2748 -1.4160
H 0.5731 -2.5746 -0.8758
C -1.4755 0.7069 0.6174
C -0.5689 1.7100 1.3314
C -1.3025 0.4427 -2.7340
H 3.8083 -0.9908 0.1745
H 1.8845 -3.1373 1.1698
C -2.6502 1.4613 -0.0291
H -1.5285 -0.6278 -2.8659
H 3.2111 0.2017 2.2732
C 2.3480 -2.5535 0.3686
C -0.2630 0.5664 -1.6262
H 2.8935 -3.2565 -0.2629
C -0.6731 -0.1788 -0.3471
H -0.8762 0.8022 -3.6717
N -2.5013 1.2297 -2.4828
H -0.1887 2.4266 0.5969
H -1.1657 2.2883 2.0412
C 0.4846 -0.8510 0.4140
H 1.8580 0.7921 0.3144
H -1.8813 0.0317 1.3803
H 0.6694 0.1568 -2.0144
H -3.1042 1.1630 -3.2910
H 4.0736 -2.0302 1.5647
H -2.3278 2.4698 -0.2986
C 1.4096 0.1607 1.0937
C 3.2999 -1.5317 0.9787
H 0.2248 0.4164 2.8532
C 1.2648 -1.8488 -0.4397
H -3.3789 -0.2295 -1.1857
H 1.2506 1.7953 2.4933
C -3.2613 0.8595 -1.2903
H -1.3261 -1.0007 -0.6623
H 2.0937 -1.0844 2.6944
H -3.4318 1.5771 0.7252
H 0.0166 -1.4292 1.2249
H 1.7472 -1.3326 -1.2738
C 2.5342 -0.5438 1.8491
H -0.0801 1.6245 -1.4294
C 0.6010 1.0439 2.0377